Calculated conformers (gas phase, atoms numbered as in the SMILES, hydrogens last, machine-learned potential, ±0.4 kJ/mol)

COC(=O)c1cccc(NC(=O)CC(=O)O)c1

conformer: shape | ΔE (kJ/mol)
1: C1-O2-C3-O4 0°; O2-C3-C5-C6 0°; C8-C9-N10-C11 0°; C9-N10-C11-O12 1°; N10-C11-C13-C14 -10°; hydrogen bond N10-H···O15 1.89 Å | 0.00
2: C1-O2-C3-O4 0°; O2-C3-C5-C6 0°; C8-C9-N10-C11 180°; C9-N10-C11-O12 0°; N10-C11-C13-C14 1°; hydrogen bond N10-H···O15 1.88 Å | 4.54
3: C1-O2-C3-O4 0°; O2-C3-C5-C6 0°; C8-C9-N10-C11 7°; C9-N10-C11-O12 -2°; N10-C11-C13-C14 145°; hydrogen bond O16-H···O12 1.74 Å | 5.59
4: C1-O2-C3-O4 0°; O2-C3-C5-C6 -179°; C8-C9-N10-C11 -9°; C9-N10-C11-O12 3°; N10-C11-C13-C14 -145°; hydrogen bond O16-H···O12 1.74 Å | 7.31
5: C1-O2-C3-O4 0°; O2-C3-C5-C6 -1°; C8-C9-N10-C11 0°; C9-N10-C11-O12 0°; N10-C11-C13-C14 -179°; hydrogen bond O16-H···O12 1.69 Å | 7.64

COC(=O)c1cccc(NC(=O)CC(C)(C)C)c1

1: C1-O2-C3-O4 0°; O2-C3-C5-C6 1°; C8-C9-N10-C11 -6°; C9-N10-C11-O12 4°; N10-C11-C13-C14 100° | 0.00
2: C1-O2-C3-O4 0°; O2-C3-C5-C6 4°; C8-C9-N10-C11 -1°; C9-N10-C11-O12 2°; N10-C11-C13-C14 102° | 0.07
3: C1-O2-C3-O4 0°; O2-C3-C5-C6 178°; C8-C9-N10-C11 -14°; C9-N10-C11-O12 5°; N10-C11-C13-C14 97° | 1.91
4: C1-O2-C3-O4 0°; O2-C3-C5-C6 179°; C8-C9-N10-C11 179°; C9-N10-C11-O12 2°; N10-C11-C13-C14 103° | 3.45
5: C1-O2-C3-O4 0°; O2-C3-C5-C6 180°; C8-C9-N10-C11 1°; C9-N10-C11-O12 -1°; N10-C11-C13-C14 180° | 5.71

COC(=O)c1cccc(NC(=O)CC(F)(F)F)c1

1: C1-O2-C3-O4 0°; O2-C3-C5-C6 0°; C8-C9-N10-C11 -3°; C9-N10-C11-O12 -1°; N10-C11-C13-C14 -57° | 0.00
2: C1-O2-C3-O4 0°; O2-C3-C5-C6 179°; C8-C9-N10-C11 5°; C9-N10-C11-O12 -2°; N10-C11-C13-C14 -54° | 1.11
3: C1-O2-C3-O4 0°; O2-C3-C5-C6 180°; C8-C9-N10-C11 2°; C9-N10-C11-O12 1°; N10-C11-C13-C14 56° | 1.22
4: C1-O2-C3-O4 0°; O2-C3-C5-C6 -179°; C8-C9-N10-C11 -180°; C9-N10-C11-O12 2°; N10-C11-C13-C14 55° | 2.73
5: C1-O2-C3-O4 0°; O2-C3-C5-C6 0°; C8-C9-N10-C11 -179°; C9-N10-C11-O12 -3°; N10-C11-C13-C14 -53° | 5.03